**Calculated conformers (isolated molecules, atoms numbered as in the SMILES, hydrogens last, ±0.4 kJ/mol)**

COc1cc(Oc2ccccc2)ccc1NC(C)=O:

conformer	shape	ΔE (kJ/mol)
1	C1-O2-C3-C4 1°; C4-C5-O6-C7 -63°; C5-O6-C7-C8 -23°; C14-C15-N16-C17 -7°; C15-N16-C17-C18 -177°	0.0
2	C1-O2-C3-C4 1°; C4-C5-O6-C7 -52°; C5-O6-C7-C8 -32°; C14-C15-N16-C17 -2°; C15-N16-C17-C18 -178°	0.0
3	C1-O2-C3-C4 -1°; C4-C5-O6-C7 49°; C5-O6-C7-C8 -150°; C14-C15-N16-C17 -2°; C15-N16-C17-C18 -177°	0.1
4	C1-O2-C3-C4 -2°; C4-C5-O6-C7 -130°; C5-O6-C7-C8 -155°; C14-C15-N16-C17 1°; C15-N16-C17-C18 -179°	0.4
5	C1-O2-C3-C4 -1°; C4-C5-O6-C7 -142°; C5-O6-C7-C8 -146°; C14-C15-N16-C17 -2°; C15-N16-C17-C18 -177°	0.4

O=C(O)C[C@H]1CO1:

conformer	shape	ΔE (kJ/mol)
1	O1-C2-O3-H8 0°; O1-C2-C4-C5 0°; C2-C4-C5-C6 96°	0.0
2	O1-C2-O3-H8 0°; O1-C2-C4-C5 -19°; C2-C4-C5-C6 -152°	0.7
3	O1-C2-O3-H8 -1°; O1-C2-C4-C5 139°; C2-C4-C5-C6 -143°	2.9
4	O1-C2-O3-H8 0°; O1-C2-C4-C5 84°; C2-C4-C5-C6 94°	3.2
5	O1-C2-O3-H8 -173°; O1-C2-C4-C5 140°; C2-C4-C5-C6 -26°; hydrogen bond O3-H···O7 1.82 Å	4.4

13
O=C(O)C[C@H]1CO1 conformer 1, 0.0 kJ/mol
O -1.684 -0.425 1.101
C -0.625 0.071 1.383
O -0.402 0.705 2.551
C 0.600 0.070 0.512
C 0.358 -0.634 -0.788
C -0.014 0.106 -1.987
O 1.324 -0.375 -1.806
H -1.230 0.659 3.046
H 1.412 -0.404 1.066
H 0.907 1.101 0.335
H 0.050 -1.670 -0.716
H -0.121 1.182 -1.929
H -0.576 -0.388 -2.768

13
O=C(O)C[C@H]1CO1 conformer 2, 0.7 kJ/mol
O 2.176 0.350 0.658
C 1.493 -0.596 0.372
O 1.863 -1.868 0.619
C 0.161 -0.536 -0.326
C -0.457 0.826 -0.233
C -1.907 0.985 -0.276
O -1.195 1.080 0.962
H 2.731 -1.820 1.040
H 0.332 -0.809 -1.370
H -0.504 -1.285 0.101
H 0.170 1.652 -0.545
H -2.333 1.915 -0.629
H -2.532 0.107 -0.374

13
O=C(O)C[C@H]1CO1 conformer 3, 2.9 kJ/mol
O 1.875 0.619 1.882
C 0.767 0.400 1.475
O -0.187 -0.186 2.230
C 0.255 0.763 0.106
C -0.595 -0.308 -0.515
C -0.518 -0.576 -1.948
O 0.116 -1.444 -1.004
H 0.223 -0.374 3.084
H 1.117 0.980 -0.519
H -0.334 1.677 0.213
H -1.510 -0.555 0.009
H 0.162 0.009 -2.555
H -1.370 -1.003 -2.460

13
O=C(O)C[C@H]1CO1 conformer 4, 3.2 kJ/mol
O -0.475 0.305 2.464
C -0.188 -0.384 1.521
O 0.846 -1.249 1.536
C -0.883 -0.357 0.187
C -0.301 0.743 -0.664
C 0.785 0.473 -1.601
O -0.563 0.637 -2.058
H 1.250 -1.173 2.410
H -0.760 -1.307 -0.327
H -1.939 -0.166 0.360
H -0.403 1.746 -0.265
H 1.460 1.268 -1.884
H 1.171 -0.536 -1.677

C/C(Cc1ccncc1)=N/O:

conformer	shape	ΔE (kJ/mol)
1	C1-C2-C3-C4 78°; C2-C3-C4-C5 -114°; C2-N10-O11-H21 -176°	0.0
2	C1-C2-C3-C4 -78°; C2-C3-C4-C5 123°; C2-N10-O11-H21 177°	0.0

C/C(Cc1ccncc1)=N\O:

conformer	shape	ΔE (kJ/mol)
1	C1-C2-C3-C4 -64°; C2-C3-C4-C5 -56°; C2-N10-O11-H21 -180°	0.0
2	C1-C2-C3-C4 -64°; C2-C3-C4-C5 -62°; C2-N10-O11-H21 180°	0.1
3	C1-C2-C3-C4 62°; C2-C3-C4-C5 -121°; C2-N10-O11-H21 178°	0.2

CO[C@]1(C(F)(F)F)CCCO1:

conformer	shape	ΔE (kJ/mol)
1	C1-O2-C3-C4 -71°; O2-C3-C4-F5 65°	0.0
2	C1-O2-C3-C4 -64°; O2-C3-C4-F5 72°	0.1
3	C1-O2-C3-C4 -177°; O2-C3-C4-F5 175°	3.6
4	C1-O2-C3-C4 -162°; O2-C3-C4-F5 -58°	5.7
5	C1-O2-C3-C4 56°; O2-C3-C4-F5 -75°	15.5

C#CCC[SiH2]C#N:

conformer	shape	ΔE (kJ/mol)
1	C2-C3-C4-Si5 -60°; C3-C4-Si5-C6 -53°	0.0
2	C2-C3-C4-Si5 54°; C3-C4-Si5-C6 163°	1.2
3	C2-C3-C4-Si5 -179°; C3-C4-Si5-C6 -58°	1.6
4	C2-C3-C4-Si5 -57°; C3-C4-Si5-C6 86°	3.2
5	C2-C3-C4-Si5 -180°; C3-C4-Si5-C6 -179°	4.0

14
C#CCC[SiH2]C#N conformer 1, 0.0 kJ/mol
C 2.527 -0.380 -0.939
C 1.397 -0.769 -0.782
C 0.011 -1.193 -0.592
C -0.975 -0.016 -0.671
Si -0.697 1.314 0.606
C -0.665 0.475 2.260
N -0.656 -0.095 3.270
H 3.528 -0.052 -1.073
H -0.077 -1.688 0.377
H -0.240 -1.936 -1.349
H -1.993 -0.392 -0.548
H -0.924 0.445 -1.660
H 0.581 2.022 0.463
H -1.817 2.266 0.638

14
C#CCC[SiH2]C#N conformer 2, 1.2 kJ/mol
C -2.190 0.728 -1.657
C -1.033 0.923 -1.380
C 0.365 1.110 -0.993
C 0.646 0.590 0.426
Si 0.132 -1.189 0.672
C 0.993 -1.801 2.197
N 1.549 -2.157 3.150
H -3.207 0.568 -1.914
H 0.999 0.585 -1.710
H 0.620 2.167 -1.062
H 0.125 1.206 1.160
H 1.713 0.675 0.640
H -1.305 -1.367 0.908
H 0.591 -2.038 -0.439

14
C#CCC[SiH2]C#N conformer 3, 1.6 kJ/mol
C -0.765 1.413 -2.949
C -0.517 1.173 -1.795
C -0.222 0.841 -0.403
C -0.283 -0.672 -0.147
Si 0.056 -1.134 1.623
C 1.731 -0.476 2.065
N 2.779 -0.040 2.304
H -0.980 1.636 -3.965
H 0.768 1.223 -0.149
H -0.932 1.361 0.243
H 0.434 -1.184 -0.791
H -1.270 -1.053 -0.420
H 0.096 -2.588 1.831
H -0.893 -0.500 2.552

14
C#CCC[SiH2]C#N conformer 4, 3.2 kJ/mol
C -1.399 1.223 -1.636
C -1.425 0.356 -0.799
C -1.364 -0.672 0.237
C -0.134 -0.497 1.143
Si 1.493 -0.487 0.226
C 1.898 1.212 -0.389
N 2.175 2.278 -0.752
H -1.375 1.988 -2.371
H -1.333 -1.652 -0.242
H -2.275 -0.642 0.833
H -0.103 -1.310 1.872
H -0.219 0.432 1.710
H 2.605 -0.855 1.116
H 1.457 -1.373 -0.949